Conformers (computed, gas phase, atoms numbered as in the SMILES, hydrogens last, machine-learned potential, ±0.004 eV)

**C=C[C@@H](CC=O)CCC#N**

conformer,shape,energy above the lowest (eV)
1,C1-C2-C3-C4 119°; C2-C3-C4-C5 63°; C3-C4-C5-O6 1°; C2-C3-C7-C8 63°; C3-C7-C8-C9 60°,0.000
2,C1-C2-C3-C4 123°; C2-C3-C4-C5 -169°; C3-C4-C5-O6 3°; C2-C3-C7-C8 58°; C3-C7-C8-C9 56°,0.018
3,C1-C2-C3-C4 115°; C2-C3-C4-C5 -73°; C3-C4-C5-O6 -12°; C2-C3-C7-C8 61°; C3-C7-C8-C9 63°,0.039
4,C1-C2-C3-C4 119°; C2-C3-C4-C5 -153°; C3-C4-C5-O6 10°; C2-C3-C7-C8 179°; C3-C7-C8-C9 77°,0.039
5,C1-C2-C3-C4 114°; C2-C3-C4-C5 61°; C3-C4-C5-O6 0°; C2-C3-C7-C8 62°; C3-C7-C8-C9 175°,0.056

**C=C[C@@H](CC=O)CCCl**

conformer,shape,energy above the lowest (eV)
1,C1-C2-C3-C4 118°; C2-C3-C4-C5 62°; C3-C4-C5-O6 0°; C2-C3-C7-C8 64°; C3-C7-C8-Cl9 65°,0.000
2,C1-C2-C3-C4 123°; C2-C3-C4-C5 -61°; C3-C4-C5-O6 133°; C2-C3-C7-C8 61°; C3-C7-C8-Cl9 64°,0.012
3,C1-C2-C3-C4 120°; C2-C3-C4-C5 -59°; C3-C4-C5-O6 134°; C2-C3-C7-C8 -180°; C3-C7-C8-Cl9 -58°,0.052
4,C1-C2-C3-C4 118°; C2-C3-C4-C5 -62°; C3-C4-C5-O6 134°; C2-C3-C7-C8 62°; C3-C7-C8-Cl9 177°,0.056
5,C1-C2-C3-C4 115°; C2-C3-C4-C5 61°; C3-C4-C5-O6 107°; C2-C3-C7-C8 62°; C3-C7-C8-Cl9 65°,0.063

**C=C[C@@H](CC=O)CCOC**

conformer,shape,energy above the lowest (eV)
1,C1-C2-C3-C4 122°; C2-C3-C4-C5 -61°; C3-C4-C5-O6 133°; C2-C3-C7-C8 64°; C3-C7-C8-O9 61°,0.000
2,C1-C2-C3-C4 120°; C2-C3-C4-C5 -59°; C3-C4-C5-O6 133°; C2-C3-C7-C8 -179°; C3-C7-C8-O9 -53°,0.031
3,C1-C2-C3-C4 -11°; C2-C3-C4-C5 -63°; C3-C4-C5-O6 139°; C2-C3-C7-C8 54°; C3-C7-C8-O9 55°,0.033
4,C1-C2-C3-C4 109°; C2-C3-C4-C5 -74°; C3-C4-C5-O6 -14°; C2-C3-C7-C8 62°; C3-C7-C8-O9 177°,0.038
5,C1-C2-C3-C4 -124°; C2-C3-C4-C5 70°; C3-C4-C5-O6 115°; C2-C3-C7-C8 -179°; C3-C7-C8-O9 -54°,0.041

**C=C[C@@H](CC=O)CNC(C)=O**

conformer,shape,energy above the lowest (eV)
1,C1-C2-C3-C4 -10°; C2-C3-C4-C5 -171°; C3-C4-C5-O6 22°; C2-C3-C7-N8 -65°; C3-C7-N8-C9 -92°,0.000
2,C1-C2-C3-C4 -11°; C2-C3-C4-C5 -159°; C3-C4-C5-O6 17°; C2-C3-C7-N8 167°; C3-C7-N8-C9 86°,0.028
3,C1-C2-C3-C4 126°; C2-C3-C4-C5 -170°; C3-C4-C5-O6 -128°; C2-C3-C7-N8 178°; C3-C7-N8-C9 -75°,0.046
4,C1-C2-C3-C4 111°; C2-C3-C4-C5 -76°; C3-C4-C5-O6 -14°; C2-C3-C7-N8 175°; C3-C7-N8-C9 102°,0.063
5,C1-C2-C3-C4 -9°; C2-C3-C4-C5 -66°; C3-C4-C5-O6 132°; C2-C3-C7-N8 -67°; C3-C7-N8-C9 -99°,0.067

**C=C[C@@H](CC=O)COC(F)(F)F**

conformer,shape,energy above the lowest (eV)
1,C1-C2-C3-C4 116°; C2-C3-C4-C5 -169°; C3-C4-C5-O6 6°; C2-C3-C7-O8 -65°; C3-C7-O8-C9 176°,0.000
2,C1-C2-C3-C4 108°; C2-C3-C4-C5 -77°; C3-C4-C5-O6 -13°; C2-C3-C7-O8 -66°; C3-C7-O8-C9 177°,0.031
3,C1-C2-C3-C4 114°; C2-C3-C4-C5 -75°; C3-C4-C5-O6 -11°; C2-C3-C7-O8 178°; C3-C7-O8-C9 -180°,0.031
4,C1-C2-C3-C4 -121°; C2-C3-C4-C5 -163°; C3-C4-C5-O6 6°; C2-C3-C7-O8 -68°; C3-C7-O8-C9 -148°,0.036

**C=C[C@@H](CC=O)CS(C)(=O)=O**

conformer,shape,energy above the lowest (eV)
1,C1-C2-C3-C4 117°; C2-C3-C4-C5 68°; C3-C4-C5-O6 -7°; C2-C3-C7-S8 176°; C3-C7-S8-C9 -170°,0.000
2,C1-C2-C3-C4 120°; C2-C3-C4-C5 -148°; C3-C4-C5-O6 23°; C2-C3-C7-S8 -179°; C3-C7-S8-C9 -63°,0.005
3,C1-C2-C3-C4 -13°; C2-C3-C4-C5 -150°; C3-C4-C5-O6 27°; C2-C3-C7-S8 177°; C3-C7-S8-C9 -63°,0.033
4,C1-C2-C3-C4 127°; C2-C3-C4-C5 -165°; C3-C4-C5-O6 3°; C2-C3-C7-S8 -52°; C3-C7-S8-C9 86°,0.068
5,C1-C2-C3-C4 -5°; C2-C3-C4-C5 75°; C3-C4-C5-O6 -6°; C2-C3-C7-S8 170°; C3-C7-S8-C9 -173°,0.069